# Calculated electron affinities of radicals (gas phase, 298.15 K, machine-learned potential, ±0.02 eV)

radical: anion | electron affinity (eV)
- CN(C)[CH]C(=O)NCCc1ccccc1: CN(C)[CH-]C(=O)NCCc1ccccc1 | 1.378
- CN(C)[CH]C(=O)NCC=O: CN(C)[CH-]C(=O)NCC=O | 1.504
- CC#C[C](O)C(=O)CC1CCC1: CC#C[C-](O)C(=O)CC1CCC1 | 1.671
- CN(C)CC(=O)N[CH]C=O: CN(C)CC(=O)N[CH-]C=O | 1.787
- CC(=O)[CH]OC(=O)c1cccc(CO)c1: CC(=O)[CH-]OC(=O)c1cccc(CO)c1 | 2.136
- CC#CC(O)C(=O)[CH]C1CCC1: CC#CC(O)C(=O)[CH-]C1CCC1 | 2.261
- [CH2]C(=O)COC(=O)c1cccc(CO)c1: [CH2-]C(=O)COC(=O)c1cccc(CO)c1 | 2.396
- CC(=O)COC(=O)c1cccc(C[O])c1: CC(=O)COC(=O)c1cccc(C[O-])c1 | 2.519
- CC#CC([O])C(=O)CC1CCC1: CC#CC([O-])C(=O)CC1CCC1 | 2.530
- CN(C)CC(=O)[N]CCc1ccccc1: CN(C)CC(=O)[N-]CCc1ccccc1 | 2.938
- CN(C)CC(=O)[N]CC=O: CN(C)CC(=O)[N-]CC=O | 3.309